Geometry (calculated, isolated molecules, Å, at the energy minimum)

CCOCS(=O)(=O)[C@]1(P(C)C)CCN[C@H]1P(C)C, C11H25NO3P2S:

Rotational constants (GHz): 0.451, 0.257, 0.248

43
C11H25NO3P2S
C 2.312 -2.304 -3.362
C 2.037 -2.636 -1.918
O 0.823 -1.970 -1.551
C 0.397 -2.245 -0.262
S 1.093 -1.155 0.997
O 2.498 -0.996 0.740
O 0.677 -1.722 2.256
C 0.272 0.445 0.831
P 0.364 1.136 -0.932
C 2.168 1.168 -1.272
C 0.164 2.939 -0.624
C 0.935 1.333 1.916
C -0.264 1.961 2.623
N -1.285 0.916 2.652
C -1.214 0.257 1.342
P -2.582 0.926 0.245
C -2.811 -0.506 -0.887
C -3.978 0.569 1.380
H 2.449 -1.231 -3.488
H 1.484 -2.622 -3.992
H 3.218 -2.810 -3.693
H 1.897 -3.713 -1.782
H 2.847 -2.307 -1.267
H 0.679 -3.243 0.091
H -0.685 -2.134 -0.210
H 2.299 1.813 -2.143
H 2.751 1.570 -0.444
H 2.536 0.176 -1.510
H 0.885 3.351 0.081
H 0.321 3.420 -1.591
H -0.850 3.160 -0.300
H 1.488 0.720 2.629
H 1.634 2.050 1.493
H -0.036 2.297 3.632
H -0.647 2.811 2.057
H -1.015 0.232 3.349
H -1.434 -0.802 1.488
H -3.725 -0.344 -1.459
H -2.916 -1.442 -0.333
H -1.981 -0.577 -1.588
H -3.926 -0.446 1.780
H -4.909 0.682 0.822
H -3.971 1.275 2.205

CN[C@H]1CNC[C@@H](N(C(C)=O)[P@](C)CS(N)(=O)=O)C[C@H]1O, C11H25N4O4PS:

Rotational constants (GHz): 0.449, 0.146, 0.131

46
C11H25N4O4PS
C 2.833 3.753 2.461
N 2.360 2.942 1.347
C 2.241 1.521 1.666
C 0.944 1.202 2.413
N -0.216 1.674 1.657
C -0.892 0.633 0.888
C 0.051 -0.040 -0.123
N -0.724 -0.663 -1.221
C -1.394 0.065 -2.190
C -1.207 1.561 -2.264
O -2.094 -0.496 -3.017
P -0.723 -2.393 -1.238
C -0.268 -2.829 -2.953
C -2.515 -2.855 -1.283
S -3.161 -3.119 0.344
N -2.284 -4.328 1.010
O -4.492 -3.612 0.226
O -2.861 -1.943 1.099
C 1.240 0.802 -0.598
C 2.424 0.727 0.368
O 3.598 1.184 -0.271
H 3.856 3.467 2.703
H 2.837 4.800 2.167
H 2.229 3.657 3.371
H 1.439 3.260 1.063
H 3.087 1.261 2.308
H 0.969 1.720 3.372
H 0.884 0.129 2.634
H -0.888 2.082 2.289
H -1.316 -0.153 1.521
H -1.729 1.095 0.368
H 0.492 -0.901 0.384
H -2.049 1.960 -2.821
H -0.293 1.766 -2.820
H -1.129 2.052 -1.300
H -0.227 -3.917 -3.009
H -0.963 -2.441 -3.691
H 0.733 -2.447 -3.149
H -2.636 -3.785 -1.840
H -3.124 -2.083 -1.750
H -2.499 -5.234 0.619
H -1.294 -4.126 1.052
H 0.976 1.844 -0.766
H 1.594 0.393 -1.545
H 2.594 -0.323 0.624
H 3.594 2.139 -0.104

CC(=O)N[P@H]CCCl, C4H9ClNOP:

Rotational constants (GHz): 2.158, 0.713, 0.582

17
C4H9ClNOP
C 2.281 -1.324 1.009
C 1.362 -0.354 0.310
O 1.409 -0.165 -0.888
N 0.481 0.324 1.125
P -0.499 1.673 0.674
C -1.896 0.929 -0.266
C -1.547 0.031 -1.430
Cl -3.045 -0.522 -2.254
H 3.255 -0.851 1.124
H 2.404 -2.201 0.382
H 1.917 -1.619 1.991
H 0.576 0.155 2.112
H 0.275 2.067 -0.436
H -2.523 0.397 0.451
H -2.483 1.783 -0.616
H -0.946 0.542 -2.174
H -1.023 -0.863 -1.115

c1ncc2c(n1)S[C@H]1NCCC[C@H]1C2, C10H13N3S:

Rotational constants (GHz): 1.323, 0.469, 0.414

27
C10H13N3S
C 1.629 0.800 -3.510
N 0.478 0.331 -3.986
C -0.263 -0.347 -3.104
C 0.113 -0.573 -1.789
C 1.336 -0.008 -1.414
N 2.097 0.678 -2.270
S 1.993 -0.112 0.202
C 0.666 -0.952 1.210
N 0.656 -0.437 2.553
C 0.229 0.956 2.669
C -1.183 1.094 2.127
C -1.243 0.605 0.684
C -0.718 -0.824 0.583
C -0.731 -1.371 -0.840
H 2.254 1.348 -4.203
H -1.209 -0.734 -3.467
H 0.952 -2.001 1.253
H 1.547 -0.588 3.005
H 0.894 1.636 2.122
H 0.265 1.224 3.724
H -1.859 0.501 2.746
H -1.500 2.135 2.190
H -0.645 1.265 0.051
H -2.266 0.639 0.305
H -1.359 -1.464 1.196
H -0.378 -2.407 -0.826
H -1.758 -1.394 -1.211

c1ncc2c(n1)S[C@H]1NCCC[C@@H]1C2, C10H13N3S:

Rotational constants (GHz): 1.563, 0.407, 0.332

27
C10H13N3S
C 1.415 -3.502 -2.372
N 2.490 -2.724 -2.486
C 2.372 -1.517 -1.929
C 1.230 -1.063 -1.284
C 0.174 -1.979 -1.240
N 0.266 -3.199 -1.777
S -1.360 -1.686 -0.455
C -1.203 0.046 0.082
N -2.119 0.189 1.201
C -2.183 1.572 1.668
C -0.817 1.980 2.190
C 0.225 1.816 1.091
C 0.214 0.404 0.507
C 1.162 0.309 -0.680
H 1.482 -4.490 -2.807
H 3.241 -0.870 -1.997
H -1.482 0.691 -0.766
H -3.041 -0.129 0.932
H -2.932 1.626 2.457
H -2.486 2.264 0.868
H -0.843 3.013 2.538
H -0.563 1.345 3.041
H 0.016 2.528 0.286
H 1.225 2.045 1.465
H 0.513 -0.310 1.281
H 2.164 0.612 -0.372
H 0.841 1.029 -1.440

COC(=O)CNS(=O)(=O)CF, C4H8FNO4S:

Rotational constants (GHz): 2.036, 0.592, 0.558

19
C4H8FNO4S
C 2.898 1.399 -0.022
O 2.153 0.263 -0.486
C 0.845 0.466 -0.606
O 0.283 1.504 -0.363
C 0.149 -0.771 -1.131
N -1.292 -0.614 -1.124
S -2.159 -1.182 0.130
O -3.515 -0.821 -0.116
O -1.742 -2.522 0.362
C -1.683 -0.228 1.570
F -0.367 -0.473 1.873
H 3.929 1.069 0.021
H 2.785 2.228 -0.716
H 2.546 1.699 0.960
H 0.495 -0.951 -2.149
H 0.423 -1.638 -0.535
H -1.612 0.304 -1.406
H -2.318 -0.558 2.390
H -1.817 0.828 1.349